Calculated isomers of C9H12F3N5 (gas phase, 298.15 K, ±1.1 kJ/mol)

isomer: enthalpy above the lowest of these (kJ/mol)
CN[C@]1(C(F)(F)F)CCc2nnncc2[C@H]1N: 6.3
CN[C@]1(C(F)(F)F)CCc2nnncc2[C@@H]1N: 0.0